Electron affinities of radicals (calculated, gas phase, 298.15 K, ±0.02 eV)

radical: anion, electron affinity (eV)
[O]CC(=S)OCBr: [O-]CC(=S)OCBr, 2.813
[O]B(O)COC(=S)CBr: [O-]B(O)COC(=S)CBr, 3.641
[O]B(O)COC(=S)CCCO: [O-]B(O)COC(=S)CCCO, 3.987